# Electron affinities of radicals, computed (gas phase, 298.15 K, ±2 kJ/mol)

| radical | anion | electron affinity (kJ/mol) |
| --- | --- | --- |
| NC[N]S(=O)(=O)c1cccc(C=O)c1 | NC[N-]S(=O)(=O)c1cccc(C=O)c1 | 344 |